Enthalpies of homolysis (calculated, gas phase, 298.15 K, ±0.02 eV):

C=C([SiH3])C1CO1

bond	radicals formed	enthalpy of homolysis (eV)
C-H	[CH]=C([SiH3])C1CO1 + [H]	4.776
C-H	C=C([SiH3])C1[CH]O1 + [H]	4.508
C-C	C=[C][SiH3] + [CH]1CO1	4.299
C-Si	C=[C]C1CO1 + [SiH3]	4.107
C-H	C=C([SiH3])[C]1CO1 + [H]	3.995
Si-H	C=C([SiH2])C1CO1 + [H]	3.926

C=C(c1ccc(C#N)cc1)C1CO1

bond	radicals formed	enthalpy of homolysis (eV)
C-C	C=C(c1cc[c]cc1)C1CO1 + [C]#N	5.808
C-C	C=[C]C1CO1 + N#Cc1cc[c]cc1	4.978
C-H	C=C(c1c[c]c(C#N)cc1)C1CO1 + [H]	4.962
C-H	C=C(c1[c]cc(C#N)cc1)C1CO1 + [H]	4.906
C-H	[CH]=C(c1ccc(C#N)cc1)C1CO1 + [H]	4.885
C-H	C=C(c1ccc(C#N)cc1)C1[CH]O1 + [H]	4.520
C-C	C=[C]c1ccc(C#N)cc1 + [CH]1CO1	4.273
C-H	C=C([C]1CO1)c1ccc(C#N)cc1 + [H]	4.083

C=C(c1ccc(C(F)(F)F)cc1)C1CO1

bond	radicals formed	enthalpy of homolysis (eV)
C-F	C=C(c1ccc([C](F)F)cc1)C1CO1 + [F]	5.123
C-C	C=[C]C1CO1 + FC(F)(F)c1cc[c]cc1	4.974
C-H	C=C(c1c[c]c(C(F)(F)F)cc1)C1CO1 + [H]	4.950
C-H	C=C(c1[c]cc(C(F)(F)F)cc1)C1CO1 + [H]	4.905
C-H	[CH]=C(c1ccc(C(F)(F)F)cc1)C1CO1 + [H]	4.886
C-C	C=C(c1cc[c]cc1)C1CO1 + F[C](F)F	4.801
C-H	C=C(c1ccc(C(F)(F)F)cc1)C1[CH]O1 + [H]	4.513
C-C	C=[C]c1ccc(C(F)(F)F)cc1 + [CH]1CO1	4.313
C-H	C=C([C]1CO1)c1ccc(C(F)(F)F)cc1 + [H]	4.086

C=C(c1ccc(C)cc1)C1CO1

bond	radicals formed	enthalpy of homolysis (eV)
C-C	C=[C]C1CO1 + Cc1cc[c]cc1	4.978
C-H	[CH]=C(c1ccc(C)cc1)C1CO1 + [H]	4.919
C-H	C=C(c1c[c]c(C)cc1)C1CO1 + [H]	4.882
C-H	C=C(c1[c]cc(C)cc1)C1CO1 + [H]	4.860
C-H	C=C(c1ccc(C)cc1)C1[CH]O1 + [H]	4.513
C-C	C=C(c1cc[c]cc1)C1CO1 + [CH3]	4.492
C-C	C=[C]c1ccc(C)cc1 + [CH]1CO1	4.334
C-H	C=C([C]1CO1)c1ccc(C)cc1 + [H]	4.098
C-H	[CH2]c1ccc(C(=C)C2CO2)cc1 + [H]	3.845

C=C(c1ccc(Cl)cc1)C1CO1

bond	radicals formed	enthalpy of homolysis (eV)
C-H	C=C(c1c[c]c(Cl)cc1)C1CO1 + [H]	4.959
C-C	C=[C]C1CO1 + Clc1cc[c]cc1	4.945
C-H	C=C(c1[c]cc(Cl)cc1)C1CO1 + [H]	4.846
C-H	[CH]=C(c1ccc(Cl)cc1)C1CO1 + [H]	4.842
C-H	C=C(c1ccc(Cl)cc1)C1[CH]O1 + [H]	4.511
C-C	C=[C]c1ccc(Cl)cc1 + [CH]1CO1	4.277
C-Cl	C=C(c1cc[c]cc1)C1CO1 + [Cl]	4.170
C-H	C=C([C]1CO1)c1ccc(Cl)cc1 + [H]	4.048

C=C(c1ccc(OC)cc1)C1CO1

bond	radicals formed	enthalpy of homolysis (eV)
C-C	C=[C]C1CO1 + COc1cc[c]cc1	5.009
C-H	[CH]=C(c1ccc(OC)cc1)C1CO1 + [H]	4.886
C-H	C=C(c1c[c]c(OC)cc1)C1CO1 + [H]	4.880
C-H	C=C(c1[c]cc(OC)cc1)C1CO1 + [H]	4.867
C-H	C=C(c1ccc(OC)cc1)C1[CH]O1 + [H]	4.540
C-O	C=C(c1cc[c]cc1)C1CO1 + C[O]	4.429
C-C	C=[C]c1ccc(OC)cc1 + [CH]1CO1	4.342
C-H	[CH2]Oc1ccc(C(=C)C2CO2)cc1 + [H]	4.235
C-H	C=C([C]1CO1)c1ccc(OC)cc1 + [H]	4.118
C-O	C=C(c1ccc([O])cc1)C1CO1 + [CH3]	2.728

C#CC(=O)C1CO1

bond	radicals formed	enthalpy of homolysis (eV)
C-H	[C]#CC(=O)C1CO1 + [H]	5.748
C-C	[C]#C + O=[C]C1CO1	5.033
C-H	C#CC(=O)C1[CH]O1 + [H]	4.511
C-H	C#CC(=O)[C]1CO1 + [H]	4.226
C-C	C#C[C]=O + [CH]1CO1	3.806

C=CC(=O)C1CO1

bond	radicals formed	enthalpy of homolysis (eV)
C-H	[CH]=CC(=O)C1CO1 + [H]	4.856
C-H	C=[C]C(=O)C1CO1 + [H]	4.741
C-H	C=CC(=O)C1[CH]O1 + [H]	4.521
C-H	C=CC(=O)[C]1CO1 + [H]	4.214
C-C	[CH]=C + O=[C]C1CO1	4.213
C-C	C=C[C]=O + [CH]1CO1	3.834